# Computed electron affinities of radicals (gas phase, 298.15 K, machine-learned potential, ±3 kJ/mol)

radical	anion	electron affinity (kJ/mol)
COc1ccc([C](N)C(=O)NCC2CC2)cc1	COc1ccc([C-](N)C(=O)NCC2CC2)cc1	128.8
COc1ccc(C([NH])C(=O)NCC2CC2)cc1	COc1ccc(C([NH-])C(=O)NCC2CC2)cc1	171.8
CCC1=Cc2cccc(CN)c2[N]1	CCc1cc2cccc(CN)c2[n-]1	250.4
COc1ccc(C(N)C(=O)[N]CC2CC2)cc1	COc1ccc(C(N)C(=O)[N-]CC2CC2)cc1	285.0